One bond to hydrogen stretched or pressed: calculated positions (Å) and forces (meV/Å, ±9); atoms in the order of the SMILES, hydrogens last

molecule             bond    relaxed length (Å)  length (Å)  force on H, away from its neighbour (meV/Å)  energy above the relaxed shape (meV)
CSCN(C=O)COc1ccccc1  C1–H15  1.087               0.957       6495                                         373

CSCN(C=O)COc1ccccc1

27
positions, forces
C -0.843 2.088 3.855 -3506 -1058 -5033
S 0.182 2.488 2.428 -43 -16 -66
C -0.997 2.082 1.121 40 9 -21
N -1.311 0.672 1.043 -8 -24 5
C -2.541 0.219 1.424 10 16 4
O -3.418 0.908 1.894 -6 -2 -7
C -0.347 -0.214 0.492 9 26 2
O -0.354 -0.055 -0.918 -12 2 17
C 0.575 -0.767 -1.623 26 -10 -9
C 0.577 -0.552 -3.001 8 -18 -7
C 1.475 -1.235 -3.804 6 -11 37
C 2.381 -2.136 -3.245 -22 12 21
C 2.372 -2.344 -1.875 -9 12 -1
C 1.472 -1.665 -1.053 -18 11 -9
H -0.309 2.250 4.632 3636 1109 5267
H -1.729 2.718 3.880 -41 -40 -84
H -1.137 1.042 3.836 -61 -1 -80
H -0.543 2.407 0.187 -16 -7 8
H -1.930 2.615 1.282 -2 4 5
H -2.649 -0.865 1.268 -2 0 1
H 0.641 0.033 0.889 -9 -5 1
H -0.606 -1.240 0.760 -1 -10 -6
H -0.133 0.148 -3.417 -3 7 -1
H 1.468 -1.065 -4.871 1 9 -23
H 3.080 -2.667 -3.873 15 -10 -19
H 3.067 -3.040 -1.428 5 -3 -4
H 1.486 -1.849 0.010 6 -3 3